A relaxed molecule, calculated positions (Å). Atoms in the order of the SMILES, hydrogens last

CC(=O)Cc1ncccc1C(C)C

Bonds of each atom but hydrogen, with their lengths:
C1: C2 1.504, H14 1.084, H15 1.091, H16 1.089
C2: C1 1.504, O3 1.212, C4 1.521
O3: C2 1.212
C4: C2 1.521, C5 1.512, H17 1.088, H18 1.088
C5: C4 1.512, N6 1.342, C10 1.403
N6: C5 1.342, C7 1.333
C7: N6 1.333, C8 1.386, H19 1.082
C8: C7 1.386, C9 1.386, H20 1.080
C9: C8 1.386, C10 1.394, H21 1.082
C10: C5 1.403, C9 1.394, C11 1.513
C11: C10 1.513, C12 1.528, C13 1.529, H22 1.087
C12: C11 1.528, H23 1.089, H24 1.090, H25 1.090
C13: C11 1.529, H26 1.092, H27 1.089, H28 1.090

Double bond: C2=O3
Aromatic bonds: C5:N6, C5:C10, N6:C7, C7:C8, C8:C9, C9:C10

Angles: C1–C2–O3 123°, C1–C2–C4 116°, O3–C2–C4 121°, C2–C4–C5 110°, C4–C5–N6 115°, C4–C5–C10 122°, N6–C5–C10 123°, C5–N6–C7 118°, N6–C7–C8 123°, C7–C8–C9 118°, C8–C9–C10 120°, C5–C10–C9 117°, C5–C10–C11 123°, C9–C10–C11 120°, C10–C11–C12 111°, C10–C11–C13 110°, C12–C11–C13 111°

atom x y z
C1 -0.963 0.002 3.324
C2 0.188 -0.397 2.442
O3 0.591 -1.538 2.372
C4 0.814 0.717 1.617
C5 -0.057 1.009 0.416
N6 -0.893 2.047 0.569
C7 -1.703 2.363 -0.441
C8 -1.719 1.673 -1.643
C9 -0.860 0.595 -1.789
C10 -0.010 0.226 -0.747
C11 0.922 -0.955 -0.911
C12 0.155 -2.221 -1.289
C13 2.005 -0.641 -1.943
H14 -1.499 -0.878 3.661
H15 -0.564 0.536 4.188
H16 -1.622 0.691 2.798
H17 0.861 1.629 2.208
H18 1.817 0.412 1.327
H19 -2.359 3.208 -0.276
H20 -2.387 1.970 -2.438
H21 -0.853 0.032 -2.713
H22 1.403 -1.153 0.044
H23 -0.605 -2.453 -0.545
H24 -0.335 -2.116 -2.257
H25 0.838 -3.068 -1.352
H26 1.562 -0.449 -2.923
H27 2.580 0.239 -1.658
H28 2.690 -1.483 -2.045